Distorted molecules, calculated positions (Å), displacements from the relaxed shape (Å), forces (meV/Å, ±9) and work on the way back, half of force times distance (meV). Atoms in the order of the SMILES, hydrogens last

## FC(F)(F)C/N=C/C1CCC1

Positions:
F1 -4.048 1.844 0.958
C2 -2.934 1.556 1.238
F3 -3.216 0.082 1.411
F4 -2.942 1.978 2.480
C5 -1.920 1.893 0.187
N6 -0.776 1.215 0.461
C7 -0.357 0.180 -0.161
C8 0.939 -0.538 0.024
C9 1.079 -2.004 -0.015
C10 2.485 -1.467 -0.727
C11 2.156 -0.202 -1.090
H12 -1.766 2.698 0.125
H13 -2.432 1.308 -0.533
H14 -0.762 0.115 -1.026
H15 1.603 0.074 1.048
H16 0.413 -2.230 -0.823
H17 0.918 -2.491 0.891
H18 2.792 -2.146 -1.595
H19 3.307 -1.838 0.063
H20 2.959 0.271 -1.039
H21 1.783 -0.254 -2.004

Displacements:
F1 0.134 -0.102 0.018
C2 0.056 0.111 -0.059
F3 -0.066 -0.049 -0.070
F4 -0.276 -0.004 0.008
C5 0.047 0.156 -0.038
N6 -0.089 0.032 -0.139
C7 -0.181 -0.161 0.042
C8 -0.182 -0.212 -0.034
C9 -0.073 -0.129 0.013
C10 -0.048 0.302 -0.020
C11 -0.029 0.108 -0.021
H12 0.124 -0.123 -0.027
H13 -0.071 -0.033 0.183
H14 -0.076 0.054 0.110
H15 0.072 0.045 0.046
H16 0.017 0.007 -0.098
H17 -0.151 -0.064 -0.015
H18 0.037 0.310 -0.075
H19 -0.030 -0.026 0.038
H20 -0.007 -0.173 -0.033
H21 0.075 -0.003 0.044

Forces:
F1 -9365 3820 -5630
C2 2439 -4771 4371
F3 2601 1318 -590
F4 3519 633 2311
C5 -4791 -20741 2224
N6 4662 -1934 3013
C7 2350 2716 4395
C8 2224 6942 4084
C9 1751 2762 -3436
C10 3716 -12785 2182
C11 -7796 -1163 2957
H12 2970 20048 -2086
H13 -818 582 -2324
H14 -3186 -1844 -6137
H15 -2436 -2172 -2484
H16 -430 -1258 -308
H17 220 -1091 1124
H18 -311 562 930
H19 -1407 2030 -1457
H20 5855 5986 988
H21 -1766 360 -4124

Work:
F1 873
C2 325
F3 97
F4 478
C5 1773
N6 448
C7 339
C8 1008
C9 264
C10 2042
C11 -19
H12 1021
H13 193
H14 266
H15 194
H16 -7
H17 -10
H18 -46
H19 33
H20 555
H21 157

Sum of the work: 9983 meV. Energy above the relaxed shape: 9450 meV

## C=C(C)/C=C/C=C\C=C/CC(=O)O

Positions:
C1 -4.891 -1.039 -1.574
C2 -3.789 -0.973 -0.810
C3 -3.757 -1.559 0.571
C4 -2.593 -0.321 -1.322
C5 -1.429 -0.195 -0.653
C6 -0.278 0.467 -1.223
C7 0.921 0.650 -0.626
C8 1.278 0.217 0.710
C9 2.478 0.415 1.280
C10 3.627 1.109 0.616
C11 4.920 0.954 1.370
O12 5.063 0.427 2.440
O13 5.788 1.530 0.578
H14 -5.794 -1.515 -1.220
H15 -4.904 -0.615 -2.569
H16 -3.530 -0.793 1.314
H17 -4.716 -2.006 0.820
H18 -2.986 -2.327 0.651
H19 -2.663 0.090 -2.325
H20 -1.347 -0.602 0.346
H21 -0.405 0.851 -2.229
H22 1.681 1.174 -1.192
H23 0.527 -0.297 1.294
H24 2.657 0.064 2.287
H25 3.797 0.752 -0.401
H26 3.449 2.184 0.522
H27 6.732 1.379 1.234

Displacements:
C1 0.000 0.000 0.000
C2 0.000 0.000 0.000
C3 0.000 0.000 0.000
C4 0.000 0.000 0.000
C5 0.000 0.000 0.000
C6 0.000 0.000 0.000
C7 0.000 0.000 0.000
C8 0.000 0.000 0.000
C9 0.000 0.000 0.000
C10 0.000 0.000 0.000
C11 0.000 0.000 0.000
O12 0.000 0.000 0.000
O13 -0.158 0.025 -0.110
H14 0.000 0.000 0.000
H15 0.000 0.000 0.000
H16 0.000 0.000 0.000
H17 0.000 0.000 0.000
H18 0.000 0.000 0.000
H19 0.000 0.000 0.000
H20 0.000 0.000 0.000
H21 0.000 0.000 0.000
H22 0.000 0.000 0.000
H23 0.000 0.000 0.000
H24 0.000 0.000 0.000
H25 0.000 0.000 0.000
H26 0.000 0.000 0.000
H27 0.000 0.000 0.000

Forces:
C1 -6 -3 12
C2 3 -10 5
C3 25 14 10
C4 -26 2 -30
C5 23 14 10
C6 -7 -3 -27
C7 19 4 31
C8 -15 -24 44
C9 -112 54 -150
C10 -929 -337 345
C11 -2724 -242 -566
O12 870 249 -142
O13 6426 -486 3384
H14 4 2 -6
H15 -2 4 -5
H16 -6 -12 -11
H17 -7 -9 3
H18 -15 10 -2
H19 0 -4 6
H20 0 -2 10
H21 -4 0 1
H22 -2 -3 3
H23 -16 -10 -4
H24 1 -8 12
H25 -37 -29 32
H26 -27 -30 29
H27 -3437 862 -2993

Work:
C1 0
C2 0
C3 0
C4 0
C5 0
C6 0
C7 0
C8 0
C9 0
C10 0
C11 0
O12 0
O13 700
H14 0
H15 0
H16 0
H17 0
H18 0
H19 0
H20 0
H21 0
H22 0
H23 0
H24 0
H25 0
H26 0
H27 0

Sum of the work: 700 meV. Energy above the relaxed shape: 825 meV